Bonds broken and formed, computed (gas phase, 298.15 K, bond dissociation enthalpies in kcal/mol, machine-learned potential, ±0.5 kcal/mol)

Fc1cccc(C2CC2)c1 + BrBr (bromine) → Fc1cccc(C2CC2)c1Br + Br (hydrogen bromide)
Broken: C-H in Fc1cccc(C2CC2)c1 114.7, Br-Br in BrBr (bromine) 46.0
Formed: C-Br in Fc1cccc(C2CC2)c1Br 81.3, H-Br in Br (hydrogen bromide) 87.2
ΔH = 160.7 - 168.5 = -7.8 kcal/mol